Vibrations (calculated, gas phase, harmonic)

**C=C(O)CC(C)=O, C5H8O2**

Harmonic vibrations (cm^-1): 25, 93, 161, 230, 342, 380, 472, 502, 509, 625, 651, 738, 822, 839, 877, 925, 993, 1004, 1053, 1184, 1228, 1292, 1340, 1392, 1406, 1451, 1465, 1471, 1484, 1732, 1761, 3027, 3043, 3112, 3126, 3169, 3176, 3275, 3664
Zero-point energy: 323.2 kJ/mol
Entropy at 298.15 K (vibrations below 60 cm^-1 counted as 60): 360.9 J/(mol K)
Rotational constants (GHz): 4.932, 1.835, 1.453

**C=C(O)CC1CC1, C6H10O**

Harmonic vibrations (cm^-1): 72, 98, 178, 326, 353, 413, 449, 490, 521, 732, 780, 814, 816, 846, 887, 911, 966, 989, 1020, 1053, 1076, 1142, 1158, 1187, 1203, 1228, 1273, 1309, 1390, 1442, 1457, 1472, 1480, 1521, 1717, 3026, 3065, 3143, 3148, 3159, 3164, 3228, 3242, 3268, 3830
Zero-point energy: 389.0 kJ/mol
Entropy at 298.15 K (vibrations below 60 cm^-1 counted as 60): 355.1 J/(mol K)
Rotational constants (GHz): 6.246, 1.525, 1.323

**C=C(O)CC1CCC1, C7H12O**

Harmonic vibrations (cm^-1): 53, 75, 124, 175, 313, 384, 407, 425, 491, 563, 664, 725, 772, 798, 812, 881, 894, 914, 938, 968, 981, 992, 1068, 1111, 1133, 1200, 1206, 1226, 1257, 1263, 1269, 1275, 1296, 1326, 1389, 1392, 1455, 1481, 1485, 1491, 1518, 1715, 3035, 3050, 3052, 3068, 3070, 3094, 3113, 3117, 3132, 3155, 3259, 3828
Zero-point energy: 465.8 kJ/mol
Entropy at 298.15 K (vibrations below 60 cm^-1 counted as 60): 378.9 J/(mol K)
Rotational constants (GHz): 4.408, 1.130, 1.074

**C=C(O)C[C@@H]1CO1, C5H8O2**

Harmonic vibrations (cm^-1): 89, 145, 219, 354, 384, 440, 486, 621, 675, 745, 766, 841, 846, 874, 934, 985, 995, 1065, 1107, 1166, 1181, 1238, 1288, 1299, 1365, 1386, 1445, 1455, 1474, 1535, 1736, 3034, 3103, 3124, 3144, 3174, 3224, 3273, 3680
Zero-point energy: 328.3 kJ/mol
Entropy at 298.15 K (vibrations below 60 cm^-1 counted as 60): 341.3 J/(mol K)
Rotational constants (GHz): 5.046, 2.024, 1.813

**C=C(O)CC=O, C4H6O2**

Harmonic vibrations (cm^-1): 67, 105, 244, 373, 459, 484, 601, 688, 737, 777, 848, 873, 973, 998, 1042, 1222, 1285, 1347, 1378, 1424, 1438, 1458, 1732, 1770, 2964, 3006, 3110, 3176, 3274, 3704
Zero-point energy: 248.5 kJ/mol
Entropy at 298.15 K (vibrations below 60 cm^-1 counted as 60): 333.4 J/(mol K)
Rotational constants (GHz): 7.061, 2.719, 2.142

**C=C(O)CCCl, C4H7ClO**

Harmonic vibrations (cm^-1): 56, 98, 227, 344, 413, 416, 474, 621, 694, 726, 802, 823, 940, 971, 989, 1063, 1160, 1223, 1242, 1329, 1359, 1400, 1454, 1478, 1492, 1725, 3038, 3102, 3121, 3160, 3168, 3264, 3831
Zero-point energy: 276.4 kJ/mol
Entropy at 298.15 K (vibrations below 60 cm^-1 counted as 60): 347.9 J/(mol K)
Rotational constants (GHz): 4.718, 1.711, 1.581